Relaxed molecules: calculated positions (Å); atoms in the order of the SMILES, hydrogens last

**C#CC[C@H]1C=C(P(C)C)C1**

{"atoms": ["C", "C", "C", "C", "C", "C", "P", "C", "C", "C", "H", "H", "H", "H", "H", "H", "H", "H", "H", "H", "H", "H", "H"],
 "positions": [[3.87, 1.217, 2.092], [3.05, 0.392, 1.772], [2.051, -0.579, 1.331], [1.646, -0.352, -0.12], [0.436, -1.119, -0.609], [-0.301, -0.015, -0.849], [-1.912, 0.316, -1.576], [-2.694, 1.176, -0.15], [-2.664, -1.348, -1.398], [0.803, 0.932, -0.394], [4.592, 1.937, 2.385], [1.165, -0.502, 1.966], [2.446, -1.589, 1.454], [2.523, -0.428, -0.766], [0.246, -2.176, -0.738], [-2.636, 0.582, 0.763], [-2.198, 2.131, 0.013], [-3.74, 1.376, -0.384], [-3.725, -1.286, -1.638], [-2.2, -2.036, -2.104], [-2.546, -1.738, -0.386], [1.202, 1.592, -1.163], [0.58, 1.515, 0.501]]}

Bonds of each atom but hydrogen, with their lengths:
C1: C2 1.206, H11 1.061
C2: C1 1.206, C3 1.461
C3: C2 1.461, C4 1.523, H12 1.093, H13 1.091
C4: C3 1.523, C5 1.514, C10 1.560, H14 1.092
C5: C4 1.514, C6 1.349, H15 1.082
C6: C5 1.349, P7 1.798, C10 1.524
P7: C6 1.798, C8 1.840, C9 1.835
C8: P7 1.840, H16 1.091, H17 1.088, H18 1.090
C9: P7 1.835, H19 1.090, H20 1.090, H21 1.091
C10: C4 1.560, C6 1.524, H22 1.089, H23 1.091

Double bond: C5=C6
Triple bond: C1#C2

**CC(=O)NCO[SiH2]S(C)(=O)=O**

{"atoms": ["C", "C", "O", "N", "C", "O", "Si", "S", "C", "O", "O", "H", "H", "H", "H", "H", "H", "H", "H", "H", "H", "H"],
 "positions": [[0.871, 1.309, -2.404], [0.549, 1.858, -1.037], [1.218, 2.712, -0.494], [-0.593, 1.344, -0.473], [-0.954, 1.667, 0.861], [-0.348, 0.785, 1.823], [-0.86, -0.705, 2.182], [-0.519, -2.081, 0.478], [1.217, -2.065, 0.123], [-1.189, -1.527, -0.688], [-0.874, -3.41, 0.919], [0.495, 2.005, -3.154], [0.419, 0.335, -2.577], [1.95, 1.25, -2.511], [-0.995, 0.512, -0.88], [-0.587, 2.66, 1.089], [-2.037, 1.615, 0.969], [-0.071, -1.221, 3.303], [-2.318, -0.823, 2.339], [1.758, -2.458, 0.98], [1.521, -1.047, -0.108], [1.347, -2.714, -0.742]]}

Bonds of each atom but hydrogen, with their lengths:
C1: C2 1.508, H12 1.090, H13 1.088, H14 1.086
C2: C1 1.508, O3 1.213, N4 1.373
O3: C2 1.213
N4: C2 1.373, C5 1.419, H15 1.010
C5: N4 1.419, O6 1.439, H16 1.083, H17 1.090
O6: C5 1.439, Si7 1.616
Si7: O6 1.616, S8 2.217, H18 1.465, H19 1.471
S8: Si7 2.217, C9 1.772, O10 1.454, O11 1.445
C9: S8 1.772, H20 1.087, H21 1.087, H22 1.089
O10: S8 1.454
O11: S8 1.445

Double bonds: C2=O3, S8=O10, S8=O11

**CC(=O)N[C@H]1C(=O)N[C@@H]1c1ccc(Cl)cc1**

{"atoms": ["C", "C", "O", "N", "C", "C", "O", "N", "C", "C", "C", "C", "C", "Cl", "C", "C", "H", "H", "H", "H", "H", "H", "H", "H", "H", "H", "H"],
 "positions": [[-0.307, 0.559, 4.155], [-0.329, 0.356, 2.664], [-0.609, -0.714, 2.149], [-0.008, 1.436, 1.904], [-0.109, 1.383, 0.475], [0.656, 2.544, -0.182], [0.638, 3.74, -0.058], [1.427, 1.678, -0.897], [0.89, 0.454, -0.286], [0.309, -0.552, -1.234], [0.03, -1.84, -0.776], [-0.534, -2.784, -1.621], [-0.816, -2.436, -2.937], [-1.507, -3.615, -3.999], [-0.552, -1.16, -3.412], [0.01, -0.221, -2.553], [-1.324, 0.463, 4.528], [0.091, 1.529, 4.446], [0.289, -0.23, 4.605], [0.15, 2.333, 2.332], [-1.134, 1.251, 0.129], [2.241, 1.843, -1.467], [1.588, -0.016, 0.406], [0.23, -2.091, 0.256], [-0.756, -3.78, -1.269], [-0.78, -0.909, -4.436], [0.217, 0.775, -2.919]]}

Bonds of each atom but hydrogen, with their lengths:
C1: C2 1.505, H17 1.087, H18 1.088, H19 1.086
C2: C1 1.505, O3 1.220, N4 1.359
O3: C2 1.220
N4: C2 1.359, C5 1.434, H20 1.006
C5: N4 1.434, C6 1.538, C9 1.562, H21 1.090
C6: C5 1.538, O7 1.203, N8 1.362
O7: C6 1.203
N8: C6 1.362, C9 1.470, H22 1.007
C9: C5 1.562, N8 1.470, C10 1.499, H23 1.089
C10: C9 1.499, C11 1.395, C16 1.392
C11: C10 1.395, C12 1.387, H24 1.081
C12: C11 1.387, C13 1.390, H25 1.079
C13: C12 1.390, Cl14 1.731, C15 1.387
Cl14: C13 1.731
C15: C13 1.387, C16 1.391, H26 1.079
C16: C10 1.392, C15 1.391, H27 1.081

Double bonds: C2=O3, C6=O7
Aromatic bonds: C10:C11, C10:C16, C11:C12, C12:C13, C13:C15, C15:C16